Computed positions (Å) and forces (kcal/mol/Å, ±0.2), distorted molecules. Atoms in the order of the SMILES, hydrogens last

CN(CC(N)=O)C(=O)CN

Energy above the relaxed shape: 145.1 kcal/mol

atom x y z Fx Fy Fz
C1 0.472 1.811 0.245 -24.4 17.0 24.1
N2 0.258 0.614 -0.466 -200.8 -68.6 68.5
C3 0.872 0.174 -1.549 285.7 174.6 80.5
C4 2.160 -0.593 -0.907 104.1 -2.2 32.8
N5 1.849 -1.894 -0.581 -58.1 -18.2 4.8
O6 3.377 -0.137 -0.549 -138.0 -30.3 -44.7
C7 -0.900 -0.310 -0.159 32.5 145.8 110.1
O8 -0.895 -1.421 -0.470 -7.1 -111.0 -63.8
C9 -1.946 0.142 1.013 -8.9 -6.7 -159.2
N10 -3.070 -0.650 1.151 188.5 -74.7 352.6
H11 0.339 2.687 -0.360 15.9 11.5 -15.0
H12 1.408 1.697 0.733 26.4 16.0 5.8
H13 -0.266 2.017 1.054 8.4 -19.8 -13.7
H14 1.489 1.227 -1.931 -39.1 -67.7 0.3
H15 0.586 -0.367 -2.247 -92.9 -106.1 -138.9
H16 0.772 -2.240 -0.671 84.1 30.5 8.0
H17 2.456 -2.376 0.111 -14.7 15.7 -23.0
H18 -2.215 1.083 0.709 -27.2 58.7 -23.1
H19 -1.416 0.378 1.770 82.0 11.8 134.8
H20 -3.437 -0.701 0.410 -158.7 -42.7 -301.1
H21 -2.602 -1.638 1.523 -57.7 66.4 -39.6

CN(C)CF

Energy above the relaxed shape: 2.6 kcal/mol

atom x y z Fx Fy Fz
C1 0.295 1.033 0.916 8.5 -13.1 -4.7
N2 0.188 0.243 -0.358 -17.9 33.1 27.8
C3 0.904 -0.979 -0.255 21.0 -22.5 7.2
C4 -1.148 0.069 -0.791 7.1 4.5 -13.4
F5 -1.923 -0.680 0.092 -5.0 -4.9 6.7
H6 -0.076 0.475 1.807 1.4 4.8 -14.5
H7 -0.265 1.967 0.827 2.3 -4.2 -1.7
H8 1.364 1.266 1.119 -16.5 -2.9 -8.1
H9 0.866 -1.512 -1.202 -6.2 -4.4 0.5
H10 0.579 -1.637 0.585 1.8 7.3 -12.8
H11 1.958 -0.745 -0.114 1.8 -0.8 4.8
H12 -1.144 -0.488 -1.744 -1.1 6.9 8.6
H13 -1.646 1.037 -0.891 2.7 -3.8 -0.3